Proton affinities (computed, gas phase, 298.15 K, machine-learned potential, ±0.5 kcal/mol)

COC1CC(C(N)=O)C1:

| ion formed | atom | proton affinity (kcal/mol) |
| --- | --- | --- |
| COC1CC(C(N)=[OH+])C1 | O | 225.0 |

CC(=CP(C)C)B(O)O:

| ion formed | atom | proton affinity (kcal/mol) |
| --- | --- | --- |
| CC(=C[PH+](C)C)B(O)O | P | 231.5 |